# Conformers of O=C(O)COC(=O)c1cccc(C(=O)O)c1, calculated (isolated molecules, atoms numbered as in the SMILES, hydrogens last, from a machine-learned potential, ±0.4 kJ/mol)

conformer	shape	relative energy (kJ/mol)
1	O1-C2-O3-H17 0°; O1-C2-C4-O5 -5°; C2-C4-O5-C6 -74°; C4-O5-C6-O7 -4°; O5-C6-C8-C9 178°	0.0
2	O1-C2-O3-H17 0°; O1-C2-C4-O5 -4°; C2-C4-O5-C6 -74°; C4-O5-C6-O7 -4°; O5-C6-C8-C9 179°	0.4
3	O1-C2-O3-H17 0°; O1-C2-C4-O5 -6°; C2-C4-O5-C6 -74°; C4-O5-C6-O7 -4°; O5-C6-C8-C9 -4°	0.7
4	O1-C2-O3-H17 -3°; O1-C2-C4-O5 168°; C2-C4-O5-C6 -70°; C4-O5-C6-O7 -1°; O5-C6-C8-C9 177°	3.2
5	O1-C2-O3-H17 3°; O1-C2-C4-O5 -167°; C2-C4-O5-C6 70°; C4-O5-C6-O7 1°; O5-C6-C8-C9 4°	3.9